# Isomers, computed (gas phase, 298.15 K, machine-learned potential, ±0.9 kJ/mol)

## C16H16

isomer: enthalpy above the lowest of these (kJ/mol)
c1ccc([C@@H]2CC[C@H]2c2ccccc2)cc1: 0.0
c1ccc([C@H]2CC[C@H]2c2ccccc2)cc1: 10.3

## C7H11NO

CC[C@@H]1C[C@H](C#N)CO1: 2.5
CC[C@@H]1C[C@@H](C#N)CO1: 0.0